Calculated reaction energies (isolated molecules, 298.15 K, ±3 kJ/mol)

reaction: type, ΔH (kJ/mol), ΔG (kJ/mol)
- COC(Cl)(Cc1ccc(C#N)cc1)OC + C → CCc1ccc(C#N)cc1 + COC(Cl)OC: exchange of groups with methane, 29, 14
- COC(Cl)(Cc1ccc(C)cc1)OC + ClCl → COC(Cl)(Cc1ccc(C)c(Cl)c1)OC + Cl: chlorination of the aromatic ring, -127, -122
- COC(F)(CNC(C)=O)OC + O → CC(=O)O + COC(F)(CN)OC: hydrolysis of the C(=O)-N bond, 28, 20
- COC(N)(CCN)OC + C → CCCN + COC(N)OC: exchange of groups with methane, 33, 18
- COC(N)(Cc1cccs1)OC + C → CCc1cccs1 + COC(N)OC: exchange of groups with methane, 27, 16
- COC(S)(CNC(C)=O)OC + ClCl → COC(S)(CNC(C)=O)OCCl + Cl: chlorination of a saturated carbon, -128, -124
- COC(S)(COC(C)=O)OC + ClCl → COC(S)(OC)C(Cl)OC(C)=O + Cl: chlorination of a saturated carbon, -119, -116
- COC(S)(CP(C)C)OC + ClCl → COC(S)(CP(C)CCl)OC + Cl: chlorination of a saturated carbon, -113, -110
- COC([SiH3])(CC#N)OC + C → CCC#N + COC([SiH3])OC: exchange of groups with methane, 20, 9
- COC([SiH3])(CC1CCC1)OC + ClCl → COC([SiH3])(CC1CCC1Cl)OC + Cl: chlorination of a saturated carbon, -131, -127
- COCC(C)(OC)OC + C → COC + COC(C)(C)OC: exchange of groups with methane, 17, 12
- COCC(CC(=O)OC)(OC)OC + C → COC(C)=O + COCC(C)(OC)OC: exchange of groups with methane, 2, -13